Conformers (calculated, isolated molecules, atoms numbered as in the SMILES, hydrogens last, machine-learned potential, ±0.4 kJ/mol):

CS[C@@H]1CN[C@@H](N[Si](C)(C)C)[C@]1(C#N)C#Cc1nnn[nH]1:

conformer,shape,ΔE (kJ/mol)
1,C1-S2-C3-C4 -163°; N5-C6-N7-Si8 -136°; C6-N7-Si8-C9 20°,0.00
2,C1-S2-C3-C4 -168°; N5-C6-N7-Si8 -138°; C6-N7-Si8-C9 -84°,0.59
3,C1-S2-C3-C4 59°; N5-C6-N7-Si8 -100°; C6-N7-Si8-C9 77°,1.14
4,C1-S2-C3-C4 59°; N5-C6-N7-Si8 -133°; C6-N7-Si8-C9 132°,1.57
5,C1-S2-C3-C4 50°; N5-C6-N7-Si8 -135°; C6-N7-Si8-C9 -101°,3.57

CS[C@@H]1CN[C@H](N[Si](C)(C)C)[C@@]1(C#N)C#Cc1nnn[nH]1:

conformer,shape,ΔE (kJ/mol)
1,C1-S2-C3-C4 -163°; N5-C6-N7-Si8 89°; C6-N7-Si8-C9 172°,0.00
2,C1-S2-C3-C4 -172°; N5-C6-N7-Si8 154°; C6-N7-Si8-C9 -147°,0.91
3,C1-S2-C3-C4 44°; N5-C6-N7-Si8 154°; C6-N7-Si8-C9 95°,2.80
4,C1-S2-C3-C4 42°; N5-C6-N7-Si8 122°; C6-N7-Si8-C9 -51°,2.98
5,C1-S2-C3-C4 42°; N5-C6-N7-Si8 105°; C6-N7-Si8-C9 40°,4.20

CS[C@@H]1CN[C@H](N[Si](C)(C)C)[C@]1(C#N)C#Cc1nnn[nH]1:

conformer,shape,ΔE (kJ/mol)
1,C1-S2-C3-C4 -160°; N5-C6-N7-Si8 129°; C6-N7-Si8-C9 -31°,0.00
2,C1-S2-C3-C4 -167°; N5-C6-N7-Si8 129°; C6-N7-Si8-C9 -173°,2.42
3,C1-S2-C3-C4 -66°; N5-C6-N7-Si8 134°; C6-N7-Si8-C9 51°,6.20
4,C1-S2-C3-C4 -86°; N5-C6-N7-Si8 148°; C6-N7-Si8-C9 -54°,8.62

CS[C@@H]1CN[C@](OCc2ncnc3[nH]ncc23)(C(F)F)C1:

conformer,shape,ΔE (kJ/mol)
1,C1-S2-C3-C4 -169°; N5-C6-O7-C8 161°; C6-O7-C8-C9 -98°; O7-C8-C9-N10 137°; N5-C6-C18-F19 64°,0.00
2,C1-S2-C3-C4 -172°; N5-C6-O7-C8 -40°; C6-O7-C8-C9 85°; O7-C8-C9-N10 -130°; N5-C6-C18-F19 -177°,2.79
3,C1-S2-C3-C4 57°; N5-C6-O7-C8 -47°; C6-O7-C8-C9 91°; O7-C8-C9-N10 -131°; N5-C6-C18-F19 -177°,5.16
4,C1-S2-C3-C4 -69°; N5-C6-O7-C8 159°; C6-O7-C8-C9 -94°; O7-C8-C9-N10 143°; N5-C6-C18-F19 179°,5.22
5,C1-S2-C3-C4 -169°; N5-C6-O7-C8 167°; C6-O7-C8-C9 -92°; O7-C8-C9-N10 -54°; N5-C6-C18-F19 -173°,10.68

CS[C@@H]1CN[C@@]2(Br)CC[C@H](C)[C@@H]12:

conformer,shape,ΔE (kJ/mol)
1,C1-S2-C3-C4 62°,0.00
2,C1-S2-C3-C4 -67°,2.34
3,C1-S2-C3-C4 -138°,8.81
4,C1-S2-C3-C4 -73°,16.39
5,C1-S2-C3-C4 56°,18.38

CS[C@@H]1CN[C@@]2(Br)CC[C@H](C)[C@H]12:

conformer,shape,ΔE (kJ/mol)
1,C1-S2-C3-C4 -147°,0.00
2,C1-S2-C3-C4 -69°,0.48
3,C1-S2-C3-C4 56°,7.85
4,C1-S2-C3-C4 -69°,23.85
5,C1-S2-C3-C4 -147°,24.07